# Calculated conformers (gas phase, atoms numbered as in the SMILES, hydrogens last, ±0.1 kcal/mol)

## C(=N\c1ccc2ccccc2c1)/c1ccnnn1

conformer: shape | energy above the lowest (kcal/mol)
1: C1-N2-C3-C4 -141°; N2-C1-C13-C14 -1° | 0.00
2: C1-N2-C3-C4 139°; N2-C1-C13-C14 175° | 5.62

## C(=N/c1ccc2ccccc2c1)/c1nn[nH]n1

1: C1-N2-C3-C4 -93°; N2-C1-C13-N14 -179° | 0.00
2: C1-N2-C3-C4 -113°; N2-C1-C13-N14 18° | 0.61
3: C1-N2-C3-C4 95°; N2-C1-C13-N14 -6° | 0.71